## Proton affinities of CC(=O)Oc1cccnc1C(C)(C)C, calculated (isolated molecules, 298.15 K, ±0.6 kcal/mol)

| ion formed | atom | proton affinity (kcal/mol) |
| --- | --- | --- |
| CC(=O)Oc1ccc[nH+]c1C(C)(C)C | N | 230.0 |
| CC(=[OH+])Oc1cccnc1C(C)(C)C | O | 197.9 |
| CC(=O)[OH+]c1cccnc1C(C)(C)C | O | 181.0 |